**Conformers (calculated, gas phase, atoms numbered as in the SMILES, hydrogens last, machine-learned potential, ±0.1 kcal/mol)**

NC(=O)[C@@H]1CC[C@H](C(N)=O)C1:

conformer,shape,relative energy (kcal/mol)
1,H12-N1-C2-O3 176°; N1-C2-C4-C5 72°; C6-C7-C8-N9 88°; C7-C8-N9-H20 -1°; hydrogen bond N1-H···O10 1.96 Å,0.00
2,H12-N1-C2-O3 4°; N1-C2-C4-C5 101°; C6-C7-C8-N9 102°; C7-C8-N9-H20 3°; hydrogen bond N1-H···O10 1.94 Å,0.12
3,H12-N1-C2-O3 155°; N1-C2-C4-C5 172°; C6-C7-C8-N9 59°; C7-C8-N9-H20 -16°,3.49

NC(=O)[C@@H]1CC[C@@H](Cl)C1:

conformer,shape,relative energy (kcal/mol)
1,H10-N1-C2-O3 0°; N1-C2-C4-C5 -105°,0.00
2,H10-N1-C2-O3 1°; N1-C2-C4-C5 -135°,1.29
3,H10-N1-C2-O3 0°; N1-C2-C4-C5 -104°,1.36
4,H10-N1-C2-O3 8°; N1-C2-C4-C5 42°,3.04
5,H10-N1-C2-O3 -166°; N1-C2-C4-C5 88°,3.79

19
NC(=O)[C@@H]1CC[C@@H](Cl)C1 conformer 1, 0.00 kcal/mol
N 0.1848 2.4254 1.5846
C -0.4671 1.5611 0.7649
O -1.5076 1.8579 0.2070
C 0.2167 0.2271 0.5474
C 0.8727 0.1883 -0.8652
C 0.1125 -0.8956 -1.6359
C -0.3513 -1.8557 -0.5559
Cl 1.0358 -2.8674 0.0013
C -0.7983 -0.9285 0.5594
H -0.2085 3.3367 1.7314
H 1.0279 2.1680 2.0577
H 0.9791 0.0700 1.3096
H 1.9227 -0.0804 -0.7724
H 0.8134 1.1530 -1.3653
H 0.7079 -1.3776 -2.4073
H -0.7795 -0.4686 -2.0981
H -1.1127 -2.5589 -0.8769
H -0.8706 -1.4257 1.5232
H -1.7778 -0.5291 0.2906

19
NC(=O)[C@@H]1CC[C@@H](Cl)C1 conformer 2, 1.29 kcal/mol
N 2.5684 1.2897 0.2747
C 1.2537 1.1791 -0.0462
O 0.5587 2.1519 -0.2763
C 0.6945 -0.2291 -0.0530
C -0.1890 -0.4731 -1.3070
C -1.5738 -0.8623 -0.7774
C -1.6318 -0.1414 0.5572
Cl -2.9493 -0.7254 1.6104
C -0.2581 -0.3969 1.1547
H 2.9701 2.2067 0.3422
H 3.1355 0.4873 0.4634
H 1.5084 -0.9512 0.0053
H 0.2347 -1.2404 -1.9511
H -0.2555 0.4519 -1.8764
H -2.3849 -0.5807 -1.4445
H -1.6378 -1.9363 -0.5956
H -1.7958 0.9241 0.4179
H -0.0266 0.2699 1.9827
H -0.2214 -1.4239 1.5192

19
NC(=O)[C@@H]1CC[C@@H](Cl)C1 conformer 3, 1.36 kcal/mol
N -2.2450 1.4919 -1.0591
C -1.3453 0.4767 -0.9996
O -1.1699 -0.2900 -1.9286
C -0.5389 0.3831 0.2780
C 0.9077 0.9064 0.0144
C 1.8375 -0.2035 0.5091
C 1.0239 -1.4536 0.2289
Cl 1.6722 -2.9032 1.0436
C -0.3699 -1.0868 0.7130
H -2.7768 1.6112 -1.9017
H -2.4022 2.1044 -0.2838
H -1.0193 0.9620 1.0665
H 1.0477 1.0525 -1.0563
H 1.0918 1.8578 0.5081
H 2.0011 -0.1260 1.5852
H 2.8059 -0.2066 0.0142
H 1.0080 -1.6791 -0.8346
H -1.1368 -1.7380 0.3020
H -0.3916 -1.1593 1.8005

19
NC(=O)[C@@H]1CC[C@@H](Cl)C1 conformer 4, 3.04 kcal/mol
N 0.7183 1.1190 1.9994
C 1.5254 0.3672 1.1923
O 2.6442 0.0412 1.5364
C 0.9089 -0.1127 -0.1058
C 0.0428 0.9165 -0.8788
C -1.3776 0.3391 -0.8992
C -1.1549 -1.1633 -0.8493
Cl -0.6198 -1.7516 -2.4636
C -0.0301 -1.3151 0.1607
H 1.1324 1.4987 2.8311
H -0.1158 1.5481 1.6484
H 1.7458 -0.4335 -0.7191
H 0.0811 1.9154 -0.4468
H 0.4178 1.0006 -1.8961
H -1.9628 0.6545 -1.7591
H -1.9264 0.6178 0.0050
H -2.0427 -1.7385 -0.6068
H 0.4818 -2.2707 0.0929
H -0.4682 -1.2328 1.1584

NC(=O)[C@@H]1CC[C@H](Cl)C1:

conformer,shape,relative energy (kcal/mol)
1,H10-N1-C2-O3 7°; N1-C2-C4-C5 75°,0.00
2,H10-N1-C2-O3 4°; N1-C2-C4-C5 -152°,1.08
3,H10-N1-C2-O3 1°; N1-C2-C4-C5 -110°,1.13
4,H10-N1-C2-O3 -9°; N1-C2-C4-C5 -46°,1.29
5,H10-N1-C2-O3 7°; N1-C2-C4-C5 105°,1.69

19
NC(=O)[C@@H]1CC[C@H](Cl)C1 conformer 1, 0.00 kcal/mol
N -0.8878 0.6728 -2.0866
C 0.0278 1.3983 -1.3899
O 0.5562 2.3930 -1.8514
C 0.3637 0.8866 -0.0015
C 1.2773 -0.3628 -0.0547
C 0.8560 -1.1937 1.1553
C -0.6500 -1.0027 1.2074
Cl -1.4342 -2.0438 -0.0485
C -0.8480 0.4729 0.8750
H -1.0403 0.9219 -3.0462
H -1.2197 -0.2149 -1.7527
H 0.8967 1.7057 0.4748
H 2.3300 -0.0926 -0.0397
H 1.0927 -0.9277 -0.9684
H 1.2740 -0.7665 2.0707
H 1.1498 -2.2389 1.0988
H -1.1098 -1.3068 2.1417
H -1.8095 0.6656 0.4059
H -0.8247 1.0334 1.8100

19
NC(=O)[C@@H]1CC[C@H](Cl)C1 conformer 2, 1.08 kcal/mol
N 0.5072 0.0958 -2.8365
C 0.0237 0.6547 -1.6957
O -0.1383 1.8539 -1.5802
C -0.2464 -0.3189 -0.5655
C -1.3640 0.1769 0.3856
C -0.6774 0.4451 1.7282
C 0.4521 -0.5681 1.7231
Cl 1.6801 -0.2751 2.9830
C 1.0189 -0.4502 0.3176
H 0.7924 0.7029 -3.5827
H 0.6684 -0.8886 -2.9148
H -0.5073 -1.2924 -0.9830
H -2.1208 -0.5991 0.4953
H -1.8405 1.0694 -0.0104
H -1.3380 0.3407 2.5855
H -0.2467 1.4467 1.7409
H 0.0722 -1.5723 1.9069
H 1.6558 -1.2873 0.0405
H 1.6085 0.4660 0.2624

19
NC(=O)[C@@H]1CC[C@H](Cl)C1 conformer 3, 1.13 kcal/mol
N 2.0881 -1.0078 -1.7865
C 1.2971 -0.0505 -1.2355
O 1.2531 1.0839 -1.6720
C 0.4363 -0.4997 -0.0723
C -1.0668 -0.5181 -0.4935
C -1.7318 0.5899 0.3262
C -0.9142 0.5770 1.6045
Cl -1.1976 1.9998 2.6414
C 0.5171 0.4967 1.0986
H 2.6582 -0.7615 -2.5746
H 2.1385 -1.9333 -1.4101
H 0.7407 -1.4956 0.2505
H -1.5008 -1.4862 -0.2449
H -1.1882 -0.3633 -1.5633
H -1.5985 1.5556 -0.1611
H -2.7936 0.4269 0.4963
H -1.1666 -0.2884 2.2161
H 0.8028 1.4751 0.7125
H 1.2263 0.1994 1.8677

19
NC(=O)[C@@H]1CC[C@H](Cl)C1 conformer 4, 1.29 kcal/mol
N -2.1178 -0.0193 -1.7103
C -1.2974 0.8450 -1.0451
O -1.6288 1.9886 -0.8083
C 0.0776 0.2864 -0.7109
C 0.0528 -1.1375 -0.1016
C 1.1613 -1.1157 0.9496
C 1.0697 0.2908 1.5189
Cl -0.3468 0.3942 2.6273
C 0.8472 1.1675 0.2932
H -3.0624 0.2810 -1.8699
H -1.9252 -1.0024 -1.7241
H 0.6153 0.2606 -1.6610
H 0.2027 -1.9173 -0.8469
H -0.9022 -1.3176 0.3924
H 1.0626 -1.8902 1.7060
H 2.1386 -1.2192 0.4709
H 1.9256 0.5845 2.1174
H 0.3050 2.0822 0.5148
H 1.8224 1.4384 -0.1127

NC(=O)[C@@H]1CC[C@@H](O)C1:

conformer,shape,relative energy (kcal/mol)
1,H10-N1-C2-O3 177°; N1-C2-C4-C5 -102°; C6-C7-O8-H18 -63°,0.00
2,H10-N1-C2-O3 178°; N1-C2-C4-C5 -115°; C6-C7-O8-H18 -61°,0.03
3,H10-N1-C2-O3 -8°; N1-C2-C4-C5 -98°; C6-C7-O8-H18 174°,0.12
4,H10-N1-C2-O3 177°; N1-C2-C4-C5 -120°; C6-C7-O8-H18 -72°,1.54
5,H10-N1-C2-O3 7°; N1-C2-C4-C5 -155°; C6-C7-O8-H18 -72°,1.94

NC(=O)[C@@H]1CC[C@H]([N+](=O)[O-])C1:

conformer,shape,relative energy (kcal/mol)
1,H12-N1-C2-O3 5°; N1-C2-C4-C5 73°; C6-C7-N8-O9 89°; hydrogen bond N1-H···O10 2.10 Å,0.00
2,H12-N1-C2-O3 171°; N1-C2-C4-C5 98°; C6-C7-N8-O9 -71°; hydrogen bond N1-H···O9 2.03 Å,0.68
3,H12-N1-C2-O3 -175°; N1-C2-C4-C5 -98°; C6-C7-N8-O9 157°,1.94
4,H12-N1-C2-O3 164°; N1-C2-C4-C5 -179°; C6-C7-N8-O9 88°,2.14

N[C@@H]1CC[C@@H](N)C1:

conformer,shape,relative energy (kcal/mol)
1,H8-N1-C2-C3 -178°; C4-C5-N6-H16 -65°,0.00
2,H8-N1-C2-C3 -180°; C4-C5-N6-H16 -65°,0.47
3,H8-N1-C2-C3 65°; C4-C5-N6-H16 -178°,0.97

19
N[C@@H]1CC[C@@H](N)C1 conformer 1, 0.00 kcal/mol
N 0.4797 1.4724 1.9137
C 0.0540 0.8963 0.6368
C -1.1226 -0.0717 0.8242
C -0.8812 -1.2424 -0.1544
C 0.3889 -0.8857 -0.9372
N 0.0199 -0.1183 -2.1311
C 1.1445 0.0237 0.0234
H 1.2342 2.1306 1.7603
H -0.2785 2.0082 2.3178
H -0.2291 1.6579 -0.0941
H -1.1157 -0.4263 1.8553
H -2.0774 0.4213 0.6491
H -1.7205 -1.4041 -0.8304
H -0.7236 -2.1704 0.3942
H 0.9680 -1.7830 -1.1782
H -0.5241 -0.6955 -2.7596
H 0.8517 0.1580 -2.6377
H 1.9302 0.5986 -0.4706
H 1.6016 -0.5694 0.8185

19
N[C@@H]1CC[C@@H](N)C1 conformer 2, 0.47 kcal/mol
N -1.2022 -2.1938 0.1630
C -0.6042 -0.9982 -0.4285
C 0.9222 -1.0463 -0.3916
C 1.3084 0.4260 -0.4529
C 0.3360 1.0734 0.5314
N 0.1335 2.4928 0.2462
C -0.9684 0.2712 0.3647
H -2.2119 -2.1346 0.1203
H -0.9445 -3.0117 -0.3756
H -0.9097 -0.8554 -1.4722
H 1.2336 -1.4847 0.5593
H 1.3485 -1.6432 -1.1978
H 1.1135 0.8307 -1.4485
H 2.3532 0.6151 -0.2072
H 0.7211 0.9053 1.5444
H 0.9978 3.0014 0.3866
H -0.5345 2.8857 0.8977
H -1.7013 0.8771 -0.1682
H -1.3910 -0.0107 1.3291

19
N[C@@H]1CC[C@@H](N)C1 conformer 3, 0.97 kcal/mol
N -2.2383 1.2202 0.1031
C -1.1135 0.4246 -0.3689
C -1.1002 -0.9660 0.2650
C 0.3186 -1.4534 0.0145
C 1.1762 -0.2329 0.3470
N 2.5182 -0.3513 -0.2063
C 0.3136 0.9710 -0.1107
H -2.1402 1.3993 1.0953
H -2.2533 2.1226 -0.3538
H -1.2504 0.3014 -1.4453
H -1.2762 -0.8689 1.3410
H -1.8774 -1.6105 -0.1399
H 0.6053 -2.3283 0.5939
H 0.4457 -1.7001 -1.0444
H 1.2905 -0.1881 1.4321
H 3.0839 0.4448 0.0571
H 2.4734 -0.3528 -1.2184
H 0.2870 1.7519 0.6514
H 0.7372 1.4166 -1.0126